## Computed geometry (isolated molecules, Å, at the energy minimum)

25
C11H12O2
C 2.1224 1.4898 -0.3031
C -3.2607 -1.2449 1.0695
O 2.9535 2.5360 -0.5489
C -0.7232 -1.5931 0.5092
H 1.8702 -1.8700 -0.0515
C -0.1336 0.8355 0.2342
H -4.9101 -0.3064 0.0832
C 2.5099 0.1553 -0.3103
H 4.7741 1.7142 0.0117
H 4.8002 3.1745 -1.0005
H 0.5127 2.8678 -0.0275
C 0.7919 1.8240 -0.0281
H -4.7812 -3.1014 0.1915
H -0.3373 -2.6066 0.4775
C -1.9932 -1.4245 0.7989
C 0.2366 -0.5167 0.2308
H -3.5844 -1.1355 2.0993
C -4.3303 -1.2250 0.0132
H 4.3878 1.6051 -1.7239
H 3.5289 -0.1314 -0.5178
H -3.8712 -1.2689 -0.9763
C 4.3038 2.2254 -0.8300
H -1.1600 1.1044 0.4462
C 1.5620 -0.8325 -0.0439
O -5.2687 -2.2751 0.1967
SMILES: COc1ccc(C=C=CCO)cc1

34
C17H16O
H 1.5325 5.9475 0.4542
H -0.5501 -1.2683 2.4800
C -0.6304 3.3804 0.9009
C 1.8348 1.0974 -1.9951
H 2.8471 1.3244 -1.6751
H -0.1386 -3.8042 -1.7276
C 0.2961 -1.9514 -0.7486
C -2.0771 -4.8872 2.5617
H -1.3828 3.0243 1.5909
C 1.0054 5.0232 0.2628
C -0.2239 -3.2390 -0.8083
C 0.9513 -1.3683 -1.9286
H -0.8626 1.7197 -0.4384
H -2.5015 -5.0750 3.5421
H 1.0448 -2.0059 -2.8013
O -1.5681 -3.5691 2.6031
C 0.1709 -1.2435 0.4559
H 0.0385 1.8906 -2.8227
H 1.4627 2.8895 -3.1044
H 2.0355 4.6477 -1.5835
H -2.8553 -4.9870 1.8031
C -0.4539 -1.8083 1.5487
C 0.0450 4.5706 1.1587
H -1.2476 -4.8263 0.2014
C -0.3406 2.6487 -0.2434
H -1.2834 -5.6097 2.3632
C 1.4203 -0.1422 -1.9852
C 0.9535 2.2673 -2.3667
H -0.1785 5.1398 2.0497
C 1.2896 4.2889 -0.8855
C 0.6218 3.0961 -1.1502
C -0.8572 -3.8244 0.2887
C -0.9734 -3.1050 1.4720
H 0.5751 -0.2418 0.5276
SMILES: COc1ccc(C=C=CCc2ccccc2)cc1

28
C12H13NO2
O 4.6463 -2.7607 -0.5549
C 5.5945 -1.2627 1.0510
H -5.0402 2.3787 1.1546
C -0.7896 0.5016 -0.8203
H -0.3386 -1.2189 0.3869
C -3.2628 0.4919 0.5004
C -2.2962 -0.4743 0.8017
H 5.2691 -0.4151 1.6500
C 4.5615 -1.7091 0.0478
H -3.7228 2.2143 -0.7147
H 2.6344 -2.0233 -1.6090
H 6.4997 -0.9886 0.5121
N 3.5288 -0.8325 -0.1522
C -2.9952 1.4593 -0.4610
C -1.7610 1.4520 -1.1112
C 0.4994 0.5384 -1.5248
C -5.4103 1.3769 0.9309
H 5.8318 -2.1003 1.7004
H 3.4965 0.0222 0.3731
H -1.5575 2.2071 -1.8597
C -1.0803 -0.4672 0.1507
C 1.5115 -0.2699 -1.3035
H 0.6049 1.3064 -2.2859
H -5.7371 1.3349 -0.1094
H -6.2458 1.1452 1.5825
C 2.5112 -1.0864 -1.0835
H -2.5277 -1.2183 1.5503
O -4.4246 0.3985 1.1976
SMILES: COc1ccc(C=C=CNC(C)=O)cc1

26
C11H12O2S
C -1.2124 -0.0457 -2.6217
O 2.7770 -0.4737 3.9726
C -0.4448 1.2956 0.8089
C 2.2184 1.9679 4.7533
H 0.1553 -2.8269 -1.2663
C -1.0997 0.8026 -1.5208
C -0.0868 -0.9553 -0.2417
H 0.0027 0.2486 3.9794
C 0.5544 0.6684 3.1442
C 0.0253 0.9861 1.9953
C -0.5433 0.3684 -0.3233
H -1.3467 -2.7018 -5.4077
H -1.4548 1.8217 -1.6046
S 2.3225 0.8058 3.3847
H 1.6146 1.5226 5.5416
C -0.7595 -1.3562 -2.5203
C -0.1932 -1.8057 -1.3218
H -1.6504 0.3268 -3.5343
C -1.3886 -1.8451 -4.7441
H -0.8191 -1.0209 -5.1765
H 0.3563 -1.3119 0.6788
H -0.7971 2.3090 0.6491
H 3.2344 2.1289 5.1058
H -2.4272 -1.5384 -4.6101
O -0.8203 -2.2711 -3.5207
H 1.7829 2.9005 4.4001
SMILES: COc1ccc(C=C=C[S@@](C)=O)cc1

25
C11H12OS
H 2.5760 2.6883 -2.7676
C -0.1895 1.1606 -1.7188
H -2.2005 -2.5062 0.2354
C -0.1998 -2.1645 0.9650
C 1.8025 2.8376 -2.0241
O -0.1089 -3.1932 1.8477
H 0.7152 3.2103 0.6359
C -0.1721 0.0180 -0.7959
H -0.2805 4.1821 -0.4708
C 0.9319 -1.3469 0.8700
C 0.9428 -0.2742 0.0031
S 2.0499 4.2809 -1.0503
H -2.1598 -0.5965 -1.2978
H -0.9772 -4.7830 2.7067
H -1.1037 1.3074 -2.2865
C -1.3152 -1.8923 0.1818
C 0.6588 4.1407 0.0749
H 0.7259 4.9857 0.7551
C -1.2400 -4.0326 1.9695
C -1.2883 -0.8038 -0.6900
H 1.7877 -1.5774 1.4880
H -2.1110 -3.4727 2.3138
H -1.4739 -4.5198 1.0214
C 0.8073 1.9988 -1.9000
H 1.8223 0.3526 -0.0662
SMILES: COc1ccc(C=C=CSC)cc1

33
C16H15NO
H 5.6566 -2.8754 -0.6320
C -3.9973 3.1871 0.2188
C 2.0823 -1.5026 -1.7182
H -3.3163 -0.7831 -0.1701
O 4.1839 -2.4694 -2.0361
H 3.7518 -3.5288 0.4410
H 1.7240 -3.1228 1.7555
C 2.9767 -2.8990 0.0334
H -3.8329 5.7644 0.3286
H -0.4050 -2.0749 2.1106
C -1.7945 3.3509 1.1617
H -4.6289 1.2213 -0.3358
C 5.2371 -3.2798 -1.5548
C -1.4671 -0.9676 0.7278
C -2.5002 -0.2649 0.3246
H 2.2063 -1.0550 -2.6938
C -2.6489 1.1881 0.4865
C -0.4093 -1.6420 1.1147
N -3.1597 5.3452 0.9479
H -4.9245 3.6509 -0.0927
H -0.9979 3.9487 1.5858
C 0.7924 -1.8643 0.2973
C 0.9449 -1.2828 -0.9695
H -2.3045 5.8748 0.9700
C -3.8284 1.8153 0.0865
C -1.6337 1.9835 1.0269
C 1.8208 -2.6655 0.7791
H 4.8999 -4.3030 -1.3809
C 3.1068 -2.3153 -1.2210
H -0.7079 1.5189 1.3409
C -2.9799 3.9737 0.7568
H 5.9959 -3.2758 -2.3299
H 0.1577 -0.6505 -1.3594
SMILES: COc1ccc(C=C=Cc2ccc(N)cc2)cc1